Effects of one substituent (computed, gas phase):

**Length of the C-C bond**

substituent: molecule; length of the C-C bond (Å)
acetamido: CC(=O)NCC(=O)Oc1ccccc1; 1.504
acetyl: CC(=O)CC(=O)Oc1ccccc1; 1.502
hydroxy: O=C(CO)Oc1ccccc1; 1.507
2-hydroxyethyl: O=C(CCCO)Oc1ccccc1; 1.501
formyl: O=CCC(=O)Oc1ccccc1; 1.503
vinyl: C=CCC(=O)Oc1ccccc1; 1.508
aminomethyl: NCCC(=O)Oc1ccccc1; 1.503
4-methylphenyl: Cc1ccc(CC(=O)Oc2ccccc2)cc1; 1.507
carboxymethyl: O=C(O)CCC(=O)Oc1ccccc1; 1.505
propynyl: CC#CCC(=O)Oc1ccccc1; 1.514
chloromethyl: O=C(CCCl)Oc1ccccc1; 1.505
methoxy: COCC(=O)Oc1ccccc1; 1.517
mercapto: O=C(CS)Oc1ccccc1; 1.503
2-furyl: O=C(Cc1ccco1)Oc1ccccc1; 1.513
isopropenyl: C=C(C)CC(=O)Oc1ccccc1; 1.510
ethyl: CCCC(=O)Oc1ccccc1; 1.505
carbamoyl: NC(=O)CC(=O)Oc1ccccc1; 1.505
propargyl: C#CCCC(=O)Oc1ccccc1; 1.504
phenyl: O=C(Cc1ccccc1)Oc1ccccc1; 1.507
nitro: O=C(C[N+](=O)[O-])Oc1ccccc1; 1.513

**Length of the C=C bond**

substituent: molecule; length of the C=C bond (Å)
dimethylamino: CN(C)C(=C=O)Cc1ccc(Cl)cc1; 1.322
chloro: O=C=C(Cl)Cc1ccc(Cl)cc1; 1.317
formyl: O=C=C(C=O)Cc1ccc(Cl)cc1; 1.327
methylsulfonyl: CS(=O)(=O)C(=C=O)Cc1ccc(Cl)cc1; 1.322
H: O=C=CCc1ccc(Cl)cc1; 1.313
4-chlorophenyl: O=C=C(Cc1ccc(Cl)cc1)c1ccc(Cl)cc1; 1.322